# Conformers (calculated, isolated molecules, atoms numbered as in the SMILES, hydrogens last, ±0.4 kJ/mol)

## COc1cnc(NB(O)O[Si](C)(C)C)nn1

{"conformer": "1", "shape": "C1-O2-C3-C4 -179°; N5-C6-N7-B8 179°; C6-N7-B8-O9 1°; N7-B8-O9-H22 0°; N7-B8-O10-Si11 177°; hydrogen bond O9-H···N15 1.89 Å", "energy_above_the_lowest_kj_per_mol": 0.00}
{"conformer": "2", "shape": "C1-O2-C3-C4 180°; N5-C6-N7-B8 180°; C6-N7-B8-O9 0°; N7-B8-O9-H22 0°; N7-B8-O10-Si11 -178°; hydrogen bond O9-H···N15 1.89 Å", "energy_above_the_lowest_kj_per_mol": 4.17}
{"conformer": "3", "shape": "C1-O2-C3-C4 180°; N5-C6-N7-B8 179°; C6-N7-B8-O9 173°; N7-B8-O9-H22 178°; N7-B8-O10-Si11 -39°", "energy_above_the_lowest_kj_per_mol": 28.34}
{"conformer": "4", "shape": "C1-O2-C3-C4 -180°; N5-C6-N7-B8 -1°; C6-N7-B8-O9 -172°; N7-B8-O9-H22 -179°; N7-B8-O10-Si11 53°", "energy_above_the_lowest_kj_per_mol": 33.53}
{"conformer": "5", "shape": "C1-O2-C3-C4 179°; N5-C6-N7-B8 -3°; C6-N7-B8-O9 172°; N7-B8-O9-H22 178°; N7-B8-O10-Si11 -51°", "energy_above_the_lowest_kj_per_mol": 33.63}

## COc1cnc(NC(=O)n2ccnc2)c(C(C)=O)c1

{"conformer": "1", "shape": "C1-O2-C3-C4 0°; N5-C6-N7-C8 0°; C6-N7-C8-O9 0°; N7-C8-N10-C11 -179°; C6-C15-C16-C17 -180°; hydrogen bond N7-H···O18 1.78 Å", "energy_above_the_lowest_kj_per_mol": 0.00}
{"conformer": "2", "shape": "C1-O2-C3-C4 -180°; N5-C6-N7-C8 1°; C6-N7-C8-O9 0°; N7-C8-N10-C11 0°; C6-C15-C16-C17 180°; hydrogen bond N7-H···O18 1.78 Å", "energy_above_the_lowest_kj_per_mol": 0.80}
{"conformer": "3", "shape": "C1-O2-C3-C4 180°; N5-C6-N7-C8 1°; C6-N7-C8-O9 1°; N7-C8-N10-C11 -179°; C6-C15-C16-C17 -180°; hydrogen bond N7-H···O18 1.77 Å", "energy_above_the_lowest_kj_per_mol": 1.47}
{"conformer": "4", "shape": "C1-O2-C3-C4 1°; N5-C6-N7-C8 -136°; C6-N7-C8-O9 -4°; N7-C8-N10-C11 14°; C6-C15-C16-C17 -137°", "energy_above_the_lowest_kj_per_mol": 3.20}
{"conformer": "5", "shape": "C1-O2-C3-C4 -178°; N5-C6-N7-C8 134°; C6-N7-C8-O9 13°; N7-C8-N10-C11 -8°; C6-C15-C16-C17 -36°", "energy_above_the_lowest_kj_per_mol": 4.17}

## COc1cnc(NO)c(F)c1C(=O)c1nc(C)cc(SC)c1CF

{"conformer": "1", "shape": "C1-O2-C3-C4 -1°; N5-C6-N7-O8 123°; C6-N7-O8-H30 115°; C9-C11-C12-O13 -55°; C11-C12-C14-N15 -39°", "energy_above_the_lowest_kj_per_mol": 0.00}
{"conformer": "2", "shape": "C1-O2-C3-C4 -4°; N5-C6-N7-O8 -125°; C6-N7-O8-H30 -113°; C9-C11-C12-O13 -56°; C11-C12-C14-N15 -31°", "energy_above_the_lowest_kj_per_mol": 2.92}
{"conformer": "3", "shape": "C1-O2-C3-C4 -3°; N5-C6-N7-O8 -17°; C6-N7-O8-H30 10°; C9-C11-C12-O13 -61°; C11-C12-C14-N15 -23°; hydrogen bond O8-H···N5 1.93 Å", "energy_above_the_lowest_kj_per_mol": 9.33}
{"conformer": "4", "shape": "C1-O2-C3-C4 -1°; N5-C6-N7-O8 124°; C6-N7-O8-H30 115°; C9-C11-C12-O13 -58°; C11-C12-C14-N15 -25°", "energy_above_the_lowest_kj_per_mol": 9.80}
{"conformer": "5", "shape": "C1-O2-C3-C4 0°; N5-C6-N7-O8 17°; C6-N7-O8-H30 -11°; C9-C11-C12-O13 -50°; C11-C12-C14-N15 -34°; hydrogen bond O8-H···N5 1.93 Å", "energy_above_the_lowest_kj_per_mol": 12.13}

## COc1cnc(O)c(NC(=O)[C@H]2[C@H](N(C)C)[C@H]2C(F)(F)F)c1

{"conformer": "1", "shape": "C1-O2-C3-C4 -180°; N5-C6-O7-H27 -1°; C6-C8-N9-C10 -177°; C8-N9-C10-O11 -3°; N9-C10-C12-C13 -148°", "energy_above_the_lowest_kj_per_mol": 0.00}
{"conformer": "2", "shape": "C1-O2-C3-C4 1°; N5-C6-O7-H27 -1°; C6-C8-N9-C10 -176°; C8-N9-C10-O11 -4°; N9-C10-C12-C13 -146°", "energy_above_the_lowest_kj_per_mol": 1.01}
{"conformer": "3", "shape": "C1-O2-C3-C4 1°; N5-C6-O7-H27 1°; C6-C8-N9-C10 178°; C8-N9-C10-O11 2°; N9-C10-C12-C13 35°", "energy_above_the_lowest_kj_per_mol": 5.52}
{"conformer": "4", "shape": "C1-O2-C3-C4 180°; N5-C6-O7-H27 -1°; C6-C8-N9-C10 -175°; C8-N9-C10-O11 -3°; N9-C10-C12-C13 -146°", "energy_above_the_lowest_kj_per_mol": 17.18}

## COc1cnc(O)c(NC(=O)[C@H]2[C@@H](N(C)C)[C@H]2C(F)(F)F)c1

{"conformer": "1", "shape": "C1-O2-C3-C4 179°; N5-C6-O7-H27 2°; C6-C8-N9-C10 -178°; C8-N9-C10-O11 3°; N9-C10-C12-C13 -8°; hydrogen bond N9-H···N14 1.93 Å", "energy_above_the_lowest_kj_per_mol": 0.00}
{"conformer": "2", "shape": "C1-O2-C3-C4 -1°; N5-C6-O7-H27 2°; C6-C8-N9-C10 -177°; C8-N9-C10-O11 3°; N9-C10-C12-C13 -8°; hydrogen bond N9-H···N14 1.94 Å", "energy_above_the_lowest_kj_per_mol": 1.55}
{"conformer": "3", "shape": "C1-O2-C3-C4 -179°; N5-C6-O7-H27 -1°; C6-C8-N9-C10 179°; C8-N9-C10-O11 -3°; N9-C10-C12-C13 -123°", "energy_above_the_lowest_kj_per_mol": 15.76}
{"conformer": "4", "shape": "C1-O2-C3-C4 -1°; N5-C6-O7-H27 -1°; C6-C8-N9-C10 -179°; C8-N9-C10-O11 -3°; N9-C10-C12-C13 -124°", "energy_above_the_lowest_kj_per_mol": 16.60}
{"conformer": "5", "shape": "C1-O2-C3-C4 -1°; N5-C6-O7-H27 150°; C6-C8-N9-C10 40°; C8-N9-C10-O11 -5°; N9-C10-C12-C13 -15°; hydrogen bond O7-H···O11 1.69 Å; hydrogen bond N9-H···N14 1.94 Å", "energy_above_the_lowest_kj_per_mol": 17.41}

## COc1cnc(O)c(NC(=O)[C@H]2[C@@H](N(C)C)[C@@H]2C(F)(F)F)c1

{"conformer": "1", "shape": "C1-O2-C3-C4 -179°; N5-C6-O7-H27 1°; C6-C8-N9-C10 -173°; C8-N9-C10-O11 -1°; N9-C10-C12-C13 -19°; hydrogen bond N9-H···N14 1.93 Å", "energy_above_the_lowest_kj_per_mol": 0.00}
{"conformer": "2", "shape": "C1-O2-C3-C4 0°; N5-C6-O7-H27 1°; C6-C8-N9-C10 -171°; C8-N9-C10-O11 -2°; N9-C10-C12-C13 -20°; hydrogen bond N9-H···N14 1.94 Å", "energy_above_the_lowest_kj_per_mol": 1.51}
{"conformer": "3", "shape": "C1-O2-C3-C4 -179°; N5-C6-O7-H27 0°; C6-C8-N9-C10 178°; C8-N9-C10-O11 2°; N9-C10-C12-C13 107°", "energy_above_the_lowest_kj_per_mol": 12.54}
{"conformer": "4", "shape": "C1-O2-C3-C4 -1°; N5-C6-O7-H27 1°; C6-C8-N9-C10 -180°; C8-N9-C10-O11 -2°; N9-C10-C12-C13 -103°", "energy_above_the_lowest_kj_per_mol": 15.31}